# Geometry of N[C@H]1CC[C@H](F)C1, C5H10FN (computed, gas phase, Å, at the energy minimum)

17
N[C@H]1CC[C@H](F)C1
N -1.5158 -0.2518 1.6093
C -0.8439 -0.1527 0.3177
C -0.1479 1.1988 0.1450
C 1.0277 0.9352 -0.8176
C 1.1255 -0.5861 -0.9513
F 0.5158 -0.9734 -2.1525
C 0.3113 -1.1406 0.1977
H -2.2267 0.4644 1.6866
H -1.9989 -1.1381 1.6850
H -1.5221 -0.3136 -0.5283
H -0.8237 1.9703 -0.2204
H 0.2177 1.5114 1.1241
H 1.9587 1.3457 -0.4306
H 0.8690 1.3596 -1.8066
H 2.1461 -0.9599 -0.9965
H 0.0079 -2.1713 0.0208
H 0.8994 -1.0977 1.1176

Rotational constants (GHz): 4.606, 2.046, 1.685